## Calculated proton affinities (isolated molecules, 298.15 K, from a machine-learned potential, ±0.03 eV)

### COC(=O)Cc1ccc(F)cc1

| ion formed | atom | proton affinity (eV) |
| --- | --- | --- |
| COC(=[OH+])Cc1ccc(F)cc1 | O | 8.773 |
| C[OH+]C(=O)Cc1ccc(F)cc1 | O | 7.927 |

### CCOC(N(C)C)P(c1nnsn1)C(F)NC(C)=O

| ion formed | atom | proton affinity (eV) |
| --- | --- | --- |
| CCOC([NH+](C)C)P(c1nnsn1)C(F)NC(C)=O | N | 10.129 |
| CCOC(N(C)C)P(c1nnsn1)C(F)NC(C)=[OH+] | O | 9.403 |
| CCOC(N(C)C)[PH+](c1nnsn1)C(F)NC(C)=O | P | 9.358 |
| CCOC(N(C)C)P(c1n[nH+]sn1)C(F)NC(C)=O | N | 8.601 |